**Proton affinities, calculated (gas phase, 298.15 K, from a machine-learned potential, ±0.5 kcal/mol)**

c1cnc2[nH]cnc2n1:

ion formed	atom	proton affinity (kcal/mol)
c1cnc2[nH+]c[nH]c2n1	N	219.0
c1c[nH+]c2nc[nH]c2n1	N	217.6
c1c[nH+]c2[nH]cnc2n1	N	207.0

CC(=O)C=COc1ccccc1:

ion formed	atom	proton affinity (kcal/mol)
CC(=[OH+])C=COc1ccccc1	O	214.5